# Proton affinities (calculated, isolated molecules, 298.15 K, from a machine-learned potential, ±0.5 kcal/mol)

## CSC1CCCC(CN)O1

ion formed: atom | proton affinity (kcal/mol)
- CSC1CCCC(C[NH3+])O1: N | 225.4
- CSC1CCCC(CN)[OH+]1: O | 215.2
- C[SH+]C1CCCC(CN)O1: S | 205.5

## O=[N+]([O-])c1ccnc(F)n1

- O=[N+]([O-])c1ccnc(F)[nH+]1: N | 190.2
- O=[N+]([O-])c1cc[nH+]c(F)n1: N | 190.1

## C#CC(CC(C)=O)(OC)OC

- C#CC(CC(C)=[OH+])(OC)OC: O | 212.6
- C#CC(CC(C)=O)(OC)[OH+]C: O | 211.8

## C#Cc1cnccc1C(C)(C)C

- C#Cc1c[nH+]ccc1C(C)(C)C: N | 226.1